Computed vibrations (isolated molecules, harmonic):

CC(=O)Oc1ncc(C#N)cn1, C7H5N3O2

Frequencies (harmonic, cm-1): 7, 54, 62, 98, 147, 150, 258, 315, 414, 459, 470, 484, 546, 554, 594, 630, 669, 742, 815, 885, 937, 980, 994, 1033, 1061, 1071, 1211, 1226, 1242, 1297, 1330, 1411, 1411, 1467, 1481, 1486, 1593, 1636, 1839, 2288, 3070, 3147, 3187, 3196, 3197
Zero-point energy: 3.171 eV
Entropy at 298.15 K (vibrations below 60 cm^-1 counted as 60): 433.7 J/(mol K)
Rotational constants (GHz): 3.562, 0.463, 0.452

CC(=O)Oc1ncc(C(C)(C)C)cn1, C10H14N2O2

Frequencies (harmonic, cm-1): 22, 46, 52, 66, 100, 134, 202, 223, 256, 269, 284, 324, 331, 361, 378, 421, 434, 454, 502, 530, 569, 598, 627, 666, 728, 803, 857, 888, 940, 948, 958, 963, 973, 998, 1035, 1049, 1057, 1058, 1071, 1160, 1214, 1242, 1249, 1251, 1314, 1317, 1330, 1398, 1404, 1410, 1419, 1434, 1470, 1482, 1487, 1489, 1491, 1496, 1512, 1515, 1527, 1608, 1633, 1830, 3031, 3031, 3035, 3068, 3108, 3110, 3110, 3115, 3116, 3117, 3144, 3172, 3184, 3201
Zero-point energy: 6.286 eV
Entropy at 298.15 K (vibrations below 60 cm^-1 counted as 60): 496.9 J/(mol K)
Rotational constants (GHz): 2.018, 0.324, 0.319

CC(=O)Oc1ncc(F)cn1, C6H5FN2O2

Frequencies (harmonic, cm-1): 29, 62, 71, 100, 189, 324, 359, 398, 436, 487, 515, 519, 594, 649, 658, 760, 833, 888, 935, 962, 973, 1034, 1054, 1072, 1209, 1237, 1280, 1282, 1325, 1410, 1419, 1469, 1481, 1487, 1623, 1643, 1834, 3070, 3146, 3186, 3199, 3200
Zero-point energy: 3.001 eV
Entropy at 298.15 K (vibrations below 60 cm^-1 counted as 60): 411.7 J/(mol K)
Rotational constants (GHz): 3.653, 0.595, 0.574

CC(=O)Oc1ncc(N(C)C)cn1, C8H11N3O2

Frequencies (harmonic, cm-1): 31, 50, 57, 71, 97, 144, 180, 187, 233, 270, 309, 415, 421, 426, 435, 513, 525, 550, 599, 639, 663, 745, 805, 877, 915, 948, 949, 968, 1032, 1053, 1071, 1085, 1133, 1162, 1209, 1221, 1246, 1278, 1326, 1328, 1382, 1409, 1436, 1454, 1477, 1482, 1487, 1493, 1498, 1515, 1516, 1536, 1596, 1636, 1827, 2988, 2993, 3069, 3094, 3094, 3140, 3145, 3148, 3184, 3204, 3205
Zero-point energy: 5.218 eV
Entropy at 298.15 K (vibrations below 60 cm^-1 counted as 60): 477.8 J/(mol K)
Rotational constants (GHz): 2.480, 0.384, 0.365

CC(=O)c1cnc(C(C)=O)nc1, C8H8N2O2

Frequencies (harmonic, cm-1): 21, 52, 67, 141, 154, 169, 226, 239, 295, 394, 399, 404, 484, 497, 580, 607, 608, 648, 659, 804, 818, 966, 968, 982, 1010, 1046, 1049, 1052, 1110, 1152, 1221, 1279, 1305, 1334, 1394, 1403, 1413, 1462, 1470, 1476, 1477, 1487, 1593, 1628, 1755, 1778, 3046, 3058, 3116, 3130, 3170, 3172, 3178, 3199
Zero-point energy: 4.101 eV
Entropy at 298.15 K (vibrations below 60 cm^-1 counted as 60): 442.9 J/(mol K)
Rotational constants (GHz): 2.813, 0.490, 0.420